Electron affinities of radicals, calculated (isolated molecules, 298.15 K, from a machine-learned potential, ±2 kJ/mol):

{"radical": "[CH2]C(=O)Oc1nc(SC)co1", "anion": "[CH2-]C(=O)Oc1nc(SC)co1", "electron_affinity_kj_per_mol": 249.5}
{"radical": "[C]#CCCC=O", "anion": "[C-]#CCCC=O", "electron_affinity_kj_per_mol": 304.3}
{"radical": "C#CC[CH]C=O", "anion": "C#CC[CH-]C=O", "electron_affinity_kj_per_mol": 191.5}
{"radical": "NC1CCCC[C]1C(=O)O", "anion": "NC1CCCC[C-]1C(=O)O", "electron_affinity_kj_per_mol": 168.2}
{"radical": "NC1CCCCC1C([O])=O", "anion": "NC1CCCCC1C(=O)[O-]", "electron_affinity_kj_per_mol": 345.3}
{"radical": "C1CC2[N]SCC2O1", "anion": "C1CC2[N-]SCC2O1", "electron_affinity_kj_per_mol": 84.1}